Computed bond strengths (gas phase, 298.15 K, ±2 kJ/mol)

CC(=O)c1cccc(C)c1S:

| bond | radicals formed | bond dissociation enthalpy (kJ/mol) |
| --- | --- | --- |
| C-H | CC(=O)c1c[c]cc(C)c1S + [H] | 474.7 |
| C-H | CC(=O)c1cc[c]c(C)c1S + [H] | 470.4 |
| C-H | CC(=O)c1[c]ccc(C)c1S + [H] | 462.4 |
| C-C | CC(=O)c1ccc[c]c1S + [CH3] | 437.2 |
| C-C | C[C]=O + Cc1ccc[c]c1S | 403.9 |
| C-H | [CH2]C(=O)c1cccc(C)c1S + [H] | 403.4 |
| C-H | [CH2]c1cccc(C(C)=O)c1S + [H] | 379.6 |
| C-S | CC(=O)c1[c]c(C)ccc1 + [SH] | 361.7 |
| C-C | [CH3] + Cc1cccc([C]=O)c1S | 349.5 |
| S-H | CC(=O)c1cccc(C)c1[S] + [H] | 339.7 |

CC(=O)c1cccc(C2CC2)c1N:

| bond | radicals formed | bond dissociation enthalpy (kJ/mol) |
| --- | --- | --- |
| C-C | CC(=O)c1ccc[c]c1N + [CH]1CC1 | 476.7 |
| C-H | CC(=O)c1c[c]cc(C2CC2)c1N + [H] | 476.4 |
| C-H | CC(=O)c1cc[c]c(C2CC2)c1N + [H] | 469.9 |
| C-H | CC(=O)c1[c]ccc(C2CC2)c1N + [H] | 465.0 |
| C-H | CC(=O)c1cccc(C2[CH]C2)c1N + [H] | 455.7 |
| C-N | CC(=O)c1[c]c(C2CC2)ccc1 + [NH2] | 451.0 |
| C-C | C[C]=O + Nc1[c]cccc1C1CC1 | 427.5 |
| C-H | [CH2]C(=O)c1cccc(C2CC2)c1N + [H] | 406.2 |
| C-H | CC(=O)c1cccc([C]2CC2)c1N + [H] | 403.3 |
| N-H | CC(=O)c1cccc(C2CC2)c1[NH] + [H] | 400.9 |
| C-C | [CH3] + Nc1c([C]=O)cccc1C1CC1 | 353.7 |